**Reaction enthalpies from bond strengths (computed, isolated molecules, 298.15 K, bond dissociation enthalpies in kcal/mol, machine-learned potential, ±0.6 kcal/mol)**

CC(=O)NCC=Cc1cccc(CN)c1 + hydrogen chloride, Cl → NCc1cccc(Cl)c1 + C=CCNC(C)=O: ΔH 13.1 kcal/mol
  broken: C-C in CC(=O)NCC=Cc1cccc(CN)c1 118.1, Cl-H in hydrogen chloride, Cl 103.0
  formed: C-Cl in NCc1cccc(Cl)c1 97.0, C-H in C=CCNC(C)=O 111.0